Computed conformers (isolated molecules, atoms numbered as in the SMILES, hydrogens last, ±0.4 kJ/mol):

**CO[C@@H]1[C@@H]2CC[C@@H]2[C@H]2[C@H]1SCS[C@]2(O)[C@H](O)C1(O)CCNCC1**

| conformer | shape | relative energy (kJ/mol) |
| --- | --- | --- |
| 1 | C1-O2-C3-C4 -71°; S12-C13-O14-H38 65°; S12-C13-C15-O16 -158°; C13-C15-O16-H40 -95°; C13-C15-C17-O18 75°; hydrogen bond O16-H···O18 2.02 Å; hydrogen bond O18-H···O14 2.00 Å | 0.00 |
| 2 | C1-O2-C3-C4 -168°; S12-C13-O14-H38 -158°; S12-C13-C15-O16 163°; C13-C15-O16-H40 -177°; C13-C15-C17-O18 -75°; hydrogen bond O14-H···O16 2.03 Å | 15.88 |
| 3 | C1-O2-C3-C4 -70°; S12-C13-O14-H38 47°; S12-C13-C15-O16 -63°; C13-C15-O16-H40 -99°; C13-C15-C17-O18 78°; hydrogen bond O16-H···O18 1.99 Å; hydrogen bond O18-H···N21 1.96 Å | 17.43 |
| 4 | C1-O2-C3-C4 -151°; S12-C13-O14-H38 -78°; S12-C13-C15-O16 66°; C13-C15-O16-H40 -59°; C13-C15-C17-O18 -58°; hydrogen bond O14-H···O16 2.04 Å | 17.51 |
| 5 | C1-O2-C3-C4 -171°; S12-C13-O14-H38 -157°; S12-C13-C15-O16 159°; C13-C15-O16-H40 -161°; C13-C15-C17-O18 161°; hydrogen bond O14-H···O16 1.95 Å; hydrogen bond O16-H···O18 1.86 Å | 19.33 |

**CO[C@@H]1[C@@H]2CC[C@H]2[C@@H]2[C@H]1SCS[C@]2(O)[C@@H](O)C1(O)CCNCC1**

| conformer | shape | relative energy (kJ/mol) |
| --- | --- | --- |
| 1 | C1-O2-C3-C4 -169°; S12-C13-O14-H38 60°; S12-C13-C15-O16 60°; C13-C15-O16-H40 37°; C13-C15-C17-O18 -169°; hydrogen bond O16-H···O14 2.07 Å; hydrogen bond O18-H···O16 1.98 Å | 0.00 |
| 2 | C1-O2-C3-C4 -170°; S12-C13-O14-H38 62°; S12-C13-C15-O16 55°; C13-C15-O16-H40 42°; C13-C15-C17-O18 -33°; hydrogen bond O16-H···O14 2.15 Å; hydrogen bond O18-H···O14 1.86 Å | 6.28 |
| 3 | C1-O2-C3-C4 -81°; S12-C13-O14-H38 60°; S12-C13-C15-O16 61°; C13-C15-O16-H40 35°; C13-C15-C17-O18 62°; hydrogen bond O16-H···O14 2.07 Å; hydrogen bond O18-H···N21 2.01 Å | 10.44 |
| 4 | C1-O2-C3-C4 -170°; S12-C13-O14-H38 60°; S12-C13-C15-O16 60°; C13-C15-O16-H40 35°; C13-C15-C17-O18 61°; hydrogen bond O16-H···O14 2.09 Å; hydrogen bond O18-H···N21 2.01 Å | 12.41 |
| 5 | C1-O2-C3-C4 -170°; S12-C13-O14-H38 -71°; S12-C13-C15-O16 68°; C13-C15-O16-H40 -66°; C13-C15-C17-O18 -172°; hydrogen bond O14-H···O16 2.11 Å; hydrogen bond O18-H···O16 2.03 Å | 15.16 |

**CN[C@@H]1[C@@H](O)[C@@H](C(=O)OC)[C@@H](C=O)[C@@H](C=O)[C@@H]1O**

| conformer | shape | relative energy (kJ/mol) |
| --- | --- | --- |
| 1 | C1-N2-C3-C4 -79°; C3-C4-O5-H25 -167°; C4-C6-C7-O8 2°; C6-C7-O9-C10 180°; C6-C11-C12-O13 145°; N2 on C3 axial; O5 on C4 axial; C7 on C6 equatorial; C12 on C11 axial; C15 on C14 equatorial; O18 on C17 equatorial; hydrogen bond N2-H···O18 2.18 Å; hydrogen bond O5-H···O8 2.19 Å; hydrogen bond O18-H···O16 1.97 Å | 0.00 |
| 2 | C1-N2-C3-C4 -78°; C3-C4-O5-H25 -159°; C4-C6-C7-O8 163°; C6-C7-O9-C10 -177°; C6-C11-C12-O13 145°; N2 on C3 axial; O5 on C4 axial; C7 on C6 equatorial; C12 on C11 axial; C15 on C14 equatorial; O18 on C17 equatorial; hydrogen bond N2-H···O18 2.17 Å; hydrogen bond O18-H···O16 1.97 Å | 6.79 |
| 3 | C1-N2-C3-C4 -81°; C3-C4-O5-H25 -176°; C4-C6-C7-O8 8°; C6-C7-O9-C10 -172°; C6-C11-C12-O13 -63°; N2 on C3 axial; O5 on C4 axial; C7 on C6 equatorial; C12 on C11 axial; C15 on C14 equatorial; O18 on C17 equatorial; hydrogen bond O5-H···O8 2.06 Å; hydrogen bond O18-H···N2 2.10 Å | 12.26 |
| 4 | C1-N2-C3-C4 -153°; C3-C4-O5-H25 -54°; C4-C6-C7-O8 136°; C6-C7-O9-C10 -179°; C6-C11-C12-O13 146°; N2 on C3 axial; O5 on C4 axial; C7 on C6 equatorial; C12 on C11 axial; C15 on C14 equatorial; O18 on C17 equatorial; hydrogen bond O18-H···O16 1.93 Å | 21.24 |
| 5 | C1-N2-C3-C4 -76°; C3-C4-O5-H25 -180°; C4-C6-C7-O8 -166°; C6-C7-O9-C10 174°; C6-C11-C12-O13 -58°; N2 on C3 axial; O5 on C4 axial; C7 on C6 equatorial; C12 on C11 axial; C15 on C14 equatorial; O18 on C17 equatorial; hydrogen bond N2-H···O18 2.27 Å | 22.88 |

**CN[C@@H]1[C@@H](O)[C@@H](C(=O)OC)[C@@H](C=O)[C@H](C=O)[C@@H]1O**

| conformer | shape | relative energy (kJ/mol) |
| --- | --- | --- |
| 1 | C1-N2-C3-C4 -163°; C3-C4-O5-H25 -40°; C4-C6-C7-O8 59°; C6-C7-O9-C10 -179°; C6-C11-C12-O13 121°; N2 on C3 equatorial; O5 on C4 equatorial; C7 on C6 axial; C12 on C11 equatorial; C15 on C14 equatorial; O18 on C17 axial; hydrogen bond O5-H···N2 2.20 Å; hydrogen bond O18-H···O16 2.01 Å | 0.00 |
| 2 | C1-N2-C3-C4 -82°; C3-C4-O5-H25 -171°; C4-C6-C7-O8 4°; C6-C7-O9-C10 -179°; C6-C11-C12-O13 144°; N2 on C3 axial; O5 on C4 axial; C7 on C6 equatorial; C12 on C11 axial; C15 on C14 axial; O18 on C17 equatorial; hydrogen bond O5-H···O8 2.10 Å; hydrogen bond O18-H···N2 2.14 Å | 7.10 |
| 3 | C1-N2-C3-C4 -159°; C3-C4-O5-H25 77°; C4-C6-C7-O8 144°; C6-C7-O9-C10 -178°; C6-C11-C12-O13 149°; N2 on C3 equatorial; O5 on C4 equatorial; C7 on C6 axial; C12 on C11 equatorial; C15 on C14 equatorial; O18 on C17 axial; hydrogen bond N2-H···O5 2.27 Å; hydrogen bond O18-H···N2 2.15 Å | 8.53 |
| 4 | C1-N2-C3-C4 -160°; C3-C4-O5-H25 93°; C4-C6-C7-O8 112°; C6-C7-O9-C10 -179°; C6-C11-C12-O13 -17°; N2 on C3 equatorial; O5 on C4 equatorial; C7 on C6 axial; C12 on C11 equatorial; C15 on C14 equatorial; O18 on C17 axial; hydrogen bond N2-H···O5 2.26 Å; hydrogen bond O18-H···N2 2.14 Å | 8.80 |
| 5 | C1-N2-C3-C4 -161°; C3-C4-O5-H25 -176°; C4-C6-C7-O8 -116°; C6-C7-O9-C10 176°; C6-C11-C12-O13 86°; N2 on C3 equatorial; O5 on C4 equatorial; C7 on C6 axial; C12 on C11 equatorial; C15 on C14 equatorial; O18 on C17 axial; hydrogen bond O18-H···N2 2.12 Å | 12.07 |

**CN(C)CC(=O)C(=O)CCF**

| conformer | shape | relative energy (kJ/mol) |
| --- | --- | --- |
| 1 | C1-N2-C4-C5 -166°; N2-C4-C5-O6 -3°; C4-C5-C7-O8 -5°; C5-C7-C9-C10 -162°; C7-C9-C10-F11 71° | 0.00 |
| 2 | C1-N2-C4-C5 -72°; N2-C4-C5-O6 3°; C4-C5-C7-O8 -3°; C5-C7-C9-C10 179°; C7-C9-C10-F11 179° | 0.24 |
| 3 | C1-N2-C4-C5 -165°; N2-C4-C5-O6 -4°; C4-C5-C7-O8 5°; C5-C7-C9-C10 165°; C7-C9-C10-F11 -71° | 0.32 |
| 4 | C1-N2-C4-C5 -72°; N2-C4-C5-O6 3°; C4-C5-C7-O8 13°; C5-C7-C9-C10 63°; C7-C9-C10-F11 56° | 0.96 |
| 5 | C1-N2-C4-C5 66°; N2-C4-C5-O6 0°; C4-C5-C7-O8 0°; C5-C7-C9-C10 -179°; C7-C9-C10-F11 -180° | 1.42 |

**C=C[C@@H]1CCC(=O)[C@@H](CC)C1**

| conformer | shape | relative energy (kJ/mol) |
| --- | --- | --- |
| 1 | C1-C2-C3-C4 -11°; C6-C8-C9-C10 -72° | 0.00 |
| 2 | C1-C2-C3-C4 136°; C6-C8-C9-C10 -72° | 0.17 |
| 3 | C1-C2-C3-C4 -119°; C6-C8-C9-C10 -60° | 0.23 |
| 4 | C1-C2-C3-C4 -119°; C6-C8-C9-C10 -72° | 1.55 |
| 5 | C1-C2-C3-C4 2°; C6-C8-C9-C10 -61° | 2.08 |